Calculated bond lengths and angles (isolated molecules, atoms numbered as in the SMILES, hydrogens last)

C#C[C@H]1C[C@H]1Cl:

bond: length (Å)
C1#C2: 1.205
C2-C3: 1.436
C3-C4: 1.518
C4-C5: 1.488
C5-Cl6: 1.744
C5-C3: 1.510
C1-H7: 1.061
C3-H8: 1.081
C4-H9: 1.079
C4-H10: 1.079
C5-H11: 1.078

angle: value (degrees)
C1-C2-C3: 179.8
C2-C3-C4: 119.5
C2-C3-C5: 120.5
C4-C3-C5: 58.9
C3-C4-C5: 60.3
C4-C5-Cl6: 119.5
C4-C5-C3: 60.8
Cl6-C5-C3: 119.9

C#C[C@H]1C[C@@H]1Cl:

bond: length (Å)
C1#C2: 1.206
C2-C3: 1.437
C3-C4: 1.518
C4-C5: 1.488
C5-Cl6: 1.750
C5-C3: 1.504
C1-H7: 1.061
C3-H8: 1.080
C4-H9: 1.078
C4-H10: 1.079
C5-H11: 1.077

angle: value (degrees)
C1-C2-C3: 179.0
C2-C3-C4: 119.6
C2-C3-C5: 118.8
C4-C3-C5: 59.0
C3-C4-C5: 60.0
C4-C5-Cl6: 118.9
C4-C5-C3: 61.0
Cl6-C5-C3: 118.2

C#CC(C)C:

bond: length (Å)
C1#C2: 1.206
C2-C3: 1.465
C3-C4: 1.528
C3-C5: 1.528
C1-H6: 1.061
C3-H7: 1.093
C4-H8: 1.089
C4-H9: 1.088
C4-H10: 1.090
C5-H11: 1.090
C5-H12: 1.089
C5-H13: 1.088

angle: value (degrees)
C1-C2-C3: 178.7
C2-C3-C4: 110.6
C2-C3-C5: 110.6
C4-C3-C5: 111.2

C=C(CCOc1ccc(C(F)(F)F)c(S(N)(=O)=O)c1)NN:

bond: length (Å)
C1=C2: 1.338
C2-C3: 1.502
C3-C4: 1.517
C4-O5: 1.422
O5-C6: 1.348
C6:C7: 1.388
C7:C8: 1.393
C8:C9: 1.386
C9-C10: 1.507
C10-F11: 1.342
C10-F12: 1.331
C10-F13: 1.340
C9:C14: 1.409
C14-S15: 1.782
S15-N16: 1.636
S15=O17: 1.427
S15=O18: 1.423
C14:C19: 1.381
C2-N20: 1.397
N20-N21: 1.408
C19:C6: 1.398
C1-H22: 1.078
C1-H23: 1.079
C3-H24: 1.094
C3-H25: 1.088
C4-H26: 1.093
C4-H27: 1.092
C7-H28: 1.078
C8-H29: 1.079
N16-H30: 1.009
N16-H31: 1.009
C19-H32: 1.079
N20-H33: 1.008
N21-H34: 1.011
N21-H35: 1.017

angle: value (degrees)
C1-C2-C3: 122.7
C1-C2-N20: 124.4
C3-C2-N20: 112.7
C2-C3-C4: 112.7
C3-C4-O5: 107.2
C4-O5-C6: 117.5
O5-C6-C7: 125.0
O5-C6-C19: 115.4
C7-C6-C19: 119.6
C6-C7-C8: 119.2
C7-C8-C9: 122.1
C8-C9-C10: 117.4
C8-C9-C14: 118.0
C10-C9-C14: 124.6

C=CC/C(C)=C\c1ccc(C#N)cc1:

bond: length (Å)
C1=C2: 1.332
C2-C3: 1.506
C3-C4: 1.503
C4-C5: 1.500
C4=C6: 1.343
C6-C7: 1.470
C7:C8: 1.400
C8:C9: 1.387
C9:C10: 1.395
C10-C11: 1.434
C11#N12: 1.158
C10:C13: 1.397
C13:C14: 1.385
C14:C7: 1.401
C1-H15: 1.080
C1-H16: 1.083
C2-H17: 1.084
C3-H18: 1.094
C3-H19: 1.092
C5-H20: 1.088
C5-H21: 1.091
C5-H22: 1.092
C6-H23: 1.086
C8-H24: 1.081
C9-H25: 1.080
C13-H26: 1.080
C14-H27: 1.082

angle: value (degrees)
C1-C2-C3: 125.5
C2-C3-C4: 114.7
C3-C4-C5: 115.0
C3-C4-C6: 124.6
C5-C4-C6: 120.4
C4-C6-C7: 128.0
C6-C7-C8: 123.2
C6-C7-C14: 118.5
C8-C7-C14: 118.3
C7-C8-C9: 120.8
C8-C9-C10: 120.0
C9-C10-C11: 120.0
C9-C10-C13: 119.9
C11-C10-C13: 120.1

COc1cccc(P(C)C)c1:

bond: length (Å)
C1-O2: 1.413
O2-C3: 1.360
C3:C4: 1.399
C4:C5: 1.382
C5:C6: 1.397
C6:C7: 1.390
C7-P8: 1.832
P8-C9: 1.839
P8-C10: 1.839
C7:C11: 1.403
C11:C3: 1.389
C1-H12: 1.091
C1-H13: 1.092
C1-H14: 1.085
C4-H15: 1.080
C5-H16: 1.081
C6-H17: 1.081
C9-H18: 1.089
C9-H19: 1.091
C9-H20: 1.090
C10-H21: 1.091
C10-H22: 1.089
C10-H23: 1.090
C11-H24: 1.080

angle: value (degrees)
C1-O2-C3: 116.9
O2-C3-C4: 115.5
O2-C3-C11: 124.4
C4-C3-C11: 120.1
C3-C4-C5: 119.8
C4-C5-C6: 120.5
C5-C6-C7: 120.1
C6-C7-P8: 117.9
C6-C7-C11: 119.5
P8-C7-C11: 122.6
C7-P8-C9: 100.5
C7-P8-C10: 100.5
C9-P8-C10: 98.8
C7-C11-C3: 120.1